## Calculated conformers (isolated molecules, atoms numbered as in the SMILES, hydrogens last, ±0.1 kcal/mol)

### C1C[C@@H]2N[C@@H]3CCSCC[C@H]3C[C@@H]2O1

conformer: shape | ΔE (kcal/mol)
- 1: C2 on C3 equatorial; C6 on C5 equatorial; C10 on C11 equatorial; O14 on C13 axial | 0.00
- 2: C2 on C3 equatorial; C6 on C5 equatorial; C10 on C11 equatorial; O14 on C13 axial | 0.38
- 3: differs in other angles | 0.77
- 4: differs in other angles | 4.25

### C1C[C@@H]2N[C@H]3CCSCC[C@@H]3C[C@@H]2O1

- 1: differs in other angles | 0.00
- 2: C2 on C3 axial; C6 on C5 equatorial; C10 on C11 equatorial; O14 on C13 equatorial | 1.89
- 3: differs in other angles | 2.90
- 4: differs in other angles | 4.80
- 5: differs in other angles | 5.25

### C1C[C@@H]2N[C@H]3CCSCC[C@@H]3C[C@H]2O1

conformer: shape; ΔE (kcal/mol)
- 1: differs in other angles; 0.00
- 2: differs in other angles; 0.27
- 3: differs in other angles; 0.66
- 4: differs in other angles; 1.20
- 5: differs in other angles; 1.69

### C1C[C@@H]2[C@@H]3SCNC[C@@H]3N[C@H]2C1

- 1: differs in other angles; 0.00
- 2: differs in other angles; 1.03
- 3: differs in other angles; 1.72
- 4: differs in other angles; 2.56

### C1C[C@@H]2[C@@H]3SCNC[C@H]3N[C@H]2C1

conformer: shape | ΔE (kcal/mol)
- 1: C3 on C4 equatorial; N10 on C9 equatorial | 0.00
- 2: C3 on C4 equatorial; N10 on C9 equatorial | 1.10
- 3: C3 on C4 equatorial; N10 on C9 equatorial | 3.01
- 4: differs in other angles | 3.83
- 5: C3 on C4 equatorial; N10 on C9 equatorial | 4.18

### C1C[C@@H]2[C@H]3SCNC[C@@H]3N[C@@H]2C1

- 1: C3 on C4 equatorial; N10 on C9 equatorial | 0.00
- 2: C3 on C4 equatorial; N10 on C9 equatorial | 2.38
- 3: C3 on C4 equatorial; N10 on C9 equatorial | 3.72
- 4: differs in other angles | 7.07